Enthalpies of homolysis, calculated (isolated molecules, 298.15 K, ±0.02 eV):

CC(=O)Nc1cccc(CCS(C)(=O)=O)c1:

bond	radicals formed	enthalpy of homolysis (eV)
C-C	[CH3] (methyl radical) + CS(=O)(=O)CCc1cccc(N[C]=O)c1	3.829
C-N	C[C]=O (acetyl radical) + CS(=O)(=O)CCc1cccc([NH])c1	3.646
C-N	CC([NH])=O + CS(=O)(=O)CCc1c[c]ccc1	4.795
C-C	CC(=O)Nc1c[c]ccc1 + [CH2]CS(C)(=O)=O	4.502
C-C	[CH2]c1cccc(NC(C)=O)c1 + [CH2]S(C)(=O)=O	3.584
C-S	[CH2]Cc1cccc(NC(C)=O)c1 + C[S](=O)=O	3.225
C-S	CC(=O)Nc1cccc(CC[S](=O)=O)c1 + [CH3] (methyl radical)	3.127
C-H	[CH2]C(=O)Nc1cccc(CCS(C)(=O)=O)c1 + [H] (hydrogen atom)	4.249
N-H	CC(=O)[N]c1cccc(CCS(C)(=O)=O)c1 + [H] (hydrogen atom)	4.198
C-H	CC(=O)Nc1[c]ccc(CCS(C)(=O)=O)c1 + [H] (hydrogen atom)	4.915
C-H	CC(=O)Nc1c[c]cc(CCS(C)(=O)=O)c1 + [H] (hydrogen atom)	4.886
C-H	CC(=O)Nc1cc[c]c(CCS(C)(=O)=O)c1 + [H] (hydrogen atom)	4.909
C-H	CC(=O)Nc1cccc([CH]CS(C)(=O)=O)c1 + [H] (hydrogen atom)	3.832
C-H	CC(=O)Nc1cccc(C[CH]S(C)(=O)=O)c1 + [H] (hydrogen atom)	4.351
C-H	[CH2]S(=O)(=O)CCc1cccc(NC(C)=O)c1 + [H] (hydrogen atom)	4.528
C-H	CC(=O)Nc1[c]c(CCS(C)(=O)=O)ccc1 + [H] (hydrogen atom)	4.870

CC(C)N1CCN(C=O)CC1:

bond	radicals formed	enthalpy of homolysis (eV)
C-C	[CH3] (methyl radical) + C[CH]N1CCN(C=O)CC1	3.514
C-N	C[CH]C (isopropyl radical) + O=CN1CC[N]CC1	3.417
C-N	CC(C)N1CC[N]CC1 + [CH]=O (formyl radical)	4.095
C-H	[CH2]C(C)N1CCN(C=O)CC1 + [H] (hydrogen atom)	4.381
C-H	C[C](C)N1CCN(C=O)CC1 + [H] (hydrogen atom)	3.994
C-H	CC(C)N1[CH]CN(C=O)CC1 + [H] (hydrogen atom)	4.113
C-H	CC(C)N1C[CH]N(C=O)CC1 + [H] (hydrogen atom)	4.083
C-H	CC(C)N1CCN([C]=O)CC1 + [H] (hydrogen atom)	4.059

CC(C)CNC(=O)c1cccc(N)c1:

bond	radicals formed	enthalpy of homolysis (eV)
C-C	[CH3] (methyl radical) + C[CH]CNC(=O)c1cccc(N)c1	3.881
C-C	C[CH]C (isopropyl radical) + [CH2]NC(=O)c1cccc(N)c1	3.544
C-N	[CH2]C(C)C + [NH]C(=O)c1cccc(N)c1	4.136
C-N	CC(C)C[NH] + Nc1cccc([C]=O)c1	4.180
C-C	CC(C)CN[C]=O + Nc1c[c]ccc1	4.399
C-N	CC(C)CNC(=O)c1c[c]ccc1 + [NH2] (amino radical)	4.540
C-H	[CH2]C(C)CNC(=O)c1cccc(N)c1 + [H] (hydrogen atom)	4.414
C-H	C[C](C)CNC(=O)c1cccc(N)c1 + [H] (hydrogen atom)	4.223
C-H	CC(C)[CH]NC(=O)c1cccc(N)c1 + [H] (hydrogen atom)	4.080
N-H	CC(C)C[N]C(=O)c1cccc(N)c1 + [H] (hydrogen atom)	4.607
C-H	CC(C)CNC(=O)c1[c]ccc(N)c1 + [H] (hydrogen atom)	4.842
C-H	CC(C)CNC(=O)c1c[c]cc(N)c1 + [H] (hydrogen atom)	4.879
C-H	CC(C)CNC(=O)c1cc[c]c(N)c1 + [H] (hydrogen atom)	4.916
N-H	CC(C)CNC(=O)c1cccc([NH])c1 + [H] (hydrogen atom)	3.963
C-H	CC(C)CNC(=O)c1[c]c(N)ccc1 + [H] (hydrogen atom)	4.855

COCNC(=O)NCS(C)(=O)=O:

bond	radicals formed	enthalpy of homolysis (eV)
C-O	[CH3] (methyl radical) + CS(=O)(=O)CNC(=O)NC[O]	3.714
C-O	C[O] (methoxy radical) + [CH2]NC(=O)NCS(C)(=O)=O	3.677
C-N	[CH2]OC + CS(=O)(=O)CNC([NH])=O	4.085
C-N	COC[NH] + CS(=O)(=O)CN[C]=O	4.282
C-N	COCN[C]=O + CS(=O)(=O)C[NH]	4.232
C-N	COCNC([NH])=O + [CH2]S(C)(=O)=O	4.199
C-S	[CH2]NC(=O)NCOC + C[S](=O)=O	2.935
C-S	COCNC(=O)NC[S](=O)=O + [CH3] (methyl radical)	3.086
C-H	[CH2]OCNC(=O)NCS(C)(=O)=O + [H] (hydrogen atom)	4.254
C-H	CO[CH]NC(=O)NCS(C)(=O)=O + [H] (hydrogen atom)	4.207
N-H	COC[N]C(=O)NCS(C)(=O)=O + [H] (hydrogen atom)	4.624
N-H	COCNC(=O)[N]CS(C)(=O)=O + [H] (hydrogen atom)	4.703
C-H	COCNC(=O)N[CH]S(C)(=O)=O + [H] (hydrogen atom)	4.089
C-H	[CH2]S(=O)(=O)CNC(=O)NCOC + [H] (hydrogen atom)	4.511